**Tautomers (computed, gas phase, 298.15 K, from a machine-learned potential, ±0.5 kcal/mol)**

| tautomer A | tautomer B | ΔH (A to B) (kcal/mol) | ΔG (A to B) (kcal/mol) |
| --- | --- | --- | --- |
| O=CCNS(=O)(=O)CF | O=S(=O)(CF)NC=CO | 6.3 | 6.4 |
| O=CCS(=O)(=O)NCBr | O=S(=O)(C=CO)NCBr | 3.2 | 3.6 |
| O=CCS(=O)(=O)NCC(=O)O | O=CCS(=O)(=O)NC=C(O)O | 20.1 | 19.9 |
| O=CCS(=O)(=O)NCC(=O)O | O=S(=O)(C=CO)NC=C(O)O | 25.3 | 26.1 |
| O=CCS(=O)(=O)NCC(=O)O | O=C(O)CNS(=O)(=O)C=CO | 2.1 | 2.5 |
| O=CCS(=O)(=O)NCC(F)(F)F | O=S(=O)(C=CO)NCC(F)(F)F | 1.4 | 2.3 |
| O=CCS(=O)(=O)NCCl | O=S(=O)(C=CO)NCCl | 3.2 | 3.5 |
| O=CCS(=O)(=O)NCF | O=S(=O)(C=CO)NCF | 2.7 | 3.0 |
| O=CCS(=O)(=O)NC[N+](=O)[O-] | O=[N+]([O-])CNS(=O)(=O)C=CO | 4.1 | 4.4 |
| O=CCS(=O)(=O)NC[N+](=O)[O-] | O=S(=O)(C=CO)NC=[N+]([O-])O | 14.6 | 14.5 |
| O=CCS(=O)(=O)NC[N+](=O)[O-] | O=CCS(=O)(=O)NC=[N+]([O-])O | 14.2 | 13.0 |
| O=CCS(=O)(=O)NCc1ccccc1 | O=S(=O)(C=CO)NCc1ccccc1 | 3.2 | 3.7 |
| O=[N+]([O-])CNS(=O)(=O)CCO | O=S(=O)(CCO)NC=[N+]([O-])O | 11.9 | 11.5 |
| O=[N+]([O-])CNS(=O)(=O)CO | O=S(=O)(CO)NC=[N+]([O-])O | 12.5 | 11.5 |
| O=[N+]([O-])CNS(=O)(=O)Cc1ccccc1 | O=S(=O)(Cc1ccccc1)NC=[N+]([O-])O | 10.4 | 10.2 |
| O=[N+]([O-])CS(=O)(=O)NCBr | O=S(=O)(C=[N+]([O-])O)NCBr | 15.0 | 14.5 |